**Bond lengths and angles of CC(=O)/C=C/C=C\C=C\c1ccc(N)cc1, computed (gas phase, atoms numbered as in the SMILES, hydrogens last)**

| bond | length (Å) |
| --- | --- |
| C1-C2 | 1.510 |
| C2=O3 | 1.219 |
| C2-C4 | 1.473 |
| C4=C5 | 1.347 |
| C5-C6 | 1.443 |
| C6=C7 | 1.354 |
| C7-C8 | 1.442 |
| C8=C9 | 1.349 |
| C9-C10 | 1.457 |
| C10:C11 | 1.401 |
| C11:C12 | 1.383 |
| C12:C13 | 1.400 |
| C13-N14 | 1.392 |
| C13:C15 | 1.395 |
| C15:C16 | 1.386 |
| C16:C10 | 1.398 |

| angle | value (degrees) |
| --- | --- |
| C1-C2-O3 | 120.9 |
| C1-C2-C4 | 119.2 |
| O3-C2-C4 | 119.9 |
| C2-C4-C5 | 124.4 |
| C4-C5-C6 | 123.2 |
| C5-C6-C7 | 125.5 |
| C6-C7-C8 | 126.8 |
| C7-C8-C9 | 121.9 |
| C8-C9-C10 | 127.2 |
| C9-C10-C11 | 123.5 |
| C9-C10-C16 | 119.2 |
| C11-C10-C16 | 117.3 |
| C10-C11-C12 | 121.3 |
| C11-C12-C13 | 120.7 |